# Electron affinities of radicals (computed, isolated molecules, 298.15 K, ±0.4 kcal/mol)

radical	anion	electron affinity (kcal/mol)
O=S(=O)(O)[CH]O	O=S(=O)(O)[CH-]O	40.9
O=S(=O)(O)[CH]F	O=S(=O)(O)[CH-]F	53.0
O=S(=O)(O)[CH]S	O=S(=O)(O)[CH-]S	54.8
O=S(=O)(O)[CH][SiH3]	O=S(=O)(O)[CH-][SiH3]	66.2
O=S(=O)(O)C[S]	O=S(=O)(O)C[S-]	79.4
[O]S(=O)(=O)C[SiH3]	O=S(=O)([O-])C[SiH3]	107.2
[O]S(=O)(=O)CS	O=S(=O)([O-])CS	110.5
[O]S(=O)(=O)CO	O=S(=O)([O-])CO	111.3
[O]S(=O)(=O)CF	O=S(=O)([O-])CF	112.0